Bonds broken and formed (computed, gas phase, 298.15 K, bond dissociation enthalpies in kJ/mol, from a machine-learned potential, ±2 kJ/mol):

O=CCC=C[N+](=O)[O-] + hydrogen fluoride, F -> O=CCC=CF + O=[NH+][O-]; broken C-N in O=CCC=C[N+](=O)[O-] 297, F-H in hydrogen fluoride, F 570; formed C-F in O=CCC=CF 521, N-H in O=[NH+][O-] 294; ΔH 867 - 815 = 52 kJ/mol

C=CC(C)CF + water, O -> vinyl alcohol, C=CO + CCCF; broken C-C in C=CC(C)CF 416, O-H in water, O 496; formed C-O in vinyl alcohol, C=CO 459, C-H in CCCF 417; ΔH 912 - 876 = 36 kJ/mol

CC(=O)CO[N+](=O)[O-] + ammonia, N -> NCO[N+](=O)[O-] + acetaldehyde, CC=O; broken C-C in CC(=O)CO[N+](=O)[O-] 340, N-H in ammonia, N 449; formed C-N in NCO[N+](=O)[O-] 389, C-H in acetaldehyde, CC=O 373; ΔH 789 - 762 = 27 kJ/mol